A distorted molecule: calculated positions (Å) and forces (eV/Å, ±0.009); atoms in the order of the SMILES, hydrogens last

CC#C[C@@H](C=O)Cc1ccc(C(F)(F)F)cc1

Energy above the relaxed shape: 0.387 eV

{"atoms": ["C", "C", "C", "C", "C", "O", "C", "C", "C", "C", "C", "C", "F", "F", "F", "C", "C", "H", "H", "H", "H", "H", "H", "H", "H", "H", "H", "H"],
 "positions": [[-1.488, -3.558, 0.69], [-1.881, -2.228, 0.239], [-2.184, -1.126, -0.147], [-2.513, 0.234, -0.57], [-2.856, 1.086, 0.647], [-2.621, 2.265, 0.723], [-1.437, 0.884, -1.457], [-0.058, 0.859, -0.854], [0.81, -0.159, -0.993], [2.042, -0.29, -0.488], [2.486, 0.773, 0.291], [3.872, 0.749, 0.86], [3.961, 1.454, 1.993], [4.77, 1.271, 0.009], [4.281, -0.495, 1.133], [1.673, 1.881, 0.493], [0.406, 1.92, -0.078], [-1.841, -3.74, 1.703], [-1.903, -4.326, 0.041], [-0.403, -3.654, 0.687], [-3.445, 0.197, -1.146], [-3.37, 0.55, 1.462], [-1.425, 0.354, -2.409], [-1.741, 1.913, -1.647], [0.429, -1.071, -1.657], [2.679, -1.148, -0.646], [2.024, 2.707, 1.095], [-0.232, 2.776, 0.087]],
 "forces": [[0.018, -0.008, 0.023], [-0.01, 0.053, -0.01], [0.018, -0.038, 0.008], [0.009, -0.006, 0.033], [-0.02, -0.011, 0.003], [0.0, 0.015, 0.002], [0.111, -0.175, -0.063], [-0.714, 2.117, 0.811], [-2.275, -5.14, -3.822], [1.964, 0.707, 1.308], [0.417, 0.088, 0.212], [-0.001, 0.096, 0.041], [0.022, 0.003, 0.018], [-0.012, -0.013, -0.001], [-0.005, -0.031, -0.009], [-0.02, -0.017, -0.017], [-0.164, 0.416, 0.141], [0.003, 0.004, -0.012], [-0.006, -0.01, -0.009], [-0.014, -0.001, 0.0], [-0.002, 0.003, -0.01], [0.012, 0.001, -0.012], [0.011, -0.009, 0.003], [0.043, -0.008, 0.021], [0.788, 1.919, 1.392], [-0.187, -0.013, -0.099], [0.002, -0.001, 0.004], [0.015, 0.056, 0.039]]}